# Torsional profiles of CS[C@@H](C)Br, calculated (gas phase, the rest relaxed at each angle, atoms numbered as in the SMILES, hydrogens last, from a machine-learned potential, ±0.4 kJ/mol)

C1-S2-C3-C4 angle (degrees)	relative energy (kJ/mol)
-150	12.9
-120	23.3
-90	12.5
-60	2.9
-30	9.8
0	21.8
30	18.8
60	11.8
90	13.9
120	15.8
150	5.1
180	0.0